Computed proton affinities (isolated molecules, 298.15 K, ±0.5 kcal/mol):

**CC(=O)C1CCN(C=O)CC1**

ion formed: atom; proton affinity (kcal/mol)
- CC(=O)C1CCN(C=[OH+])CC1: O; 215.8
- CC(=[OH+])C1CCN(C=O)CC1: O; 196.7

**Sc1cnco1**

- Sc1c[nH+]co1: N; 209.0
- [SH2+]c1cnco1: S; 174.6

**COCC1CC(=O)NC1=O**

- COCC1CC(=O)NC1=[OH+]: O; 207.0
- COCC1CC(=[OH+])NC1=O: O; 201.4

**CC(=O)Nc1cccnc1CN**

- CC(=O)Nc1cccnc1C[NH3+]: N; 233.3
- CC(=O)Nc1ccc[nH+]c1CN: N; 231.9

**CCCS(=O)(=O)NCC(C)C**

- CCCS(=O)(=[OH+])NCC(C)C: O; 198.8

**CP(C)(=O)CC1CCC1**

- CP(C)(=[OH+])CC1CCC1: O; 223.4